Tautomers, calculated (isolated molecules, 298.15 K, ±0.4 kcal/mol)

tautomer A,tautomer B,ΔH (A to B) (kcal/mol),ΔG (A to B) (kcal/mol),B at equilibrium (%)
OOC(O)=CC(O)CF,O=C(CC(O)CF)OO,-23.3,-23.0,>99
OCCC(O)C=C(O)O,O=C(O)CC(O)CCO,-26.3,-25.6,>99
OC=CC(O)CBr,O=CCC(O)CBr,-6.3,-6.7,>99
OC=CC(O)CC1CC1,O=CCC(O)CC1CC1,-7.4,-8.0,>99
[O-][N+](O)=CC(O)C=CO,O=CCC(O)C[N+](=O)[O-],-23.1,-23.6,>99
O=CCC(O)C=[N+]([O-])O,O=CCC(O)C[N+](=O)[O-],-11.6,-11.5,>99
O=[N+]([O-])CC(O)C=CO,O=CCC(O)C[N+](=O)[O-],-5.9,-6.5,>99
[O-][N+](O)=CC(O)CCO,O=[N+]([O-])CC(O)CCO,-12.2,-12.3,>99
[O-][N+](O)=CC(O)CF,O=[N+]([O-])CC(O)CF,-14.8,-14.6,>99
[O-][N+](O)=CC(O)CS,O=[N+]([O-])CC(O)CS,-12.3,-11.9,>99
COC(C)=NCC(=N)O,COC(C)=NCC(N)=O,-12.2,-12.6,>99
COC(C)=NC=C(N)O,COC(C)=NCC(N)=O,-17.9,-18.4,>99
COC(C)=NC=[N+]([O-])O,COC(C)=NC[N+](=O)[O-],-7.9,-8.3,>99
C#CCCC=CC(=C)O,C#CCC=CCC(C)=O,-7.8,-8.4,>99
C#CCCC=CC(C)=O,C#CCC=CCC(C)=O,2.7,2.4,2
C#CCC=CC=C(C)O,C#CCC=CCC(C)=O,-4.9,-5.5,>99
C#CCC=CCC(=C)O,C#CCC=CCC(C)=O,-11.3,-12.0,>99
C#CCC=CC=[N+]([O-])O,C#CCC=CC[N+](=O)[O-],-6.4,-6.8,>99